## Geometry (calculated, gas phase, Å, at the energy minimum)

### N[C@H]1C[C@@H]1CCO, C5H11NO

Rotational constants (GHz): 6.757, 1.345, 1.215

18
C5H11NO
C 1.2325 -1.7806 0.8591
H -1.5529 2.9365 -1.1154
C 0.1999 0.3691 0.0620
O 1.1426 -2.4401 -0.3933
C 0.1293 -0.7556 1.0613
H 0.0119 0.6853 -2.1396
H 0.2089 -0.3548 2.0755
H 1.1191 0.9421 0.0600
H 1.1669 -2.5631 1.6128
H -0.8560 3.1056 0.3480
C -0.4715 0.2308 -1.2881
H 2.2090 -1.2956 0.9660
C -1.0190 1.1752 -0.2600
H -1.9326 0.8604 0.2353
H -0.8388 -1.2559 0.9834
H -1.0248 -0.6763 -1.4834
H 1.0994 -1.7604 -1.0696
N -0.8238 2.5776 -0.5139

### N[C@H]1C[C@H]1S(=O)(=O)[C@H]1C[C@@H]2SCC[C@H]2CN1, C10H18N2O2S2

Rotational constants (GHz): 0.844, 0.279, 0.242

34
C10H18N2O2S2
C -1.7560 2.5626 1.2319
H 0.0575 3.4993 0.2628
O 0.0095 2.0706 -2.2434
H 1.9474 -1.8717 -2.1846
H -3.1007 3.3258 -1.7200
H 0.3538 0.7063 1.6932
H 0.2807 -1.3564 -1.8801
H 2.3338 -2.0579 0.2516
H 1.9723 0.0271 1.5299
N -3.2236 2.9341 -0.7956
C 0.7427 -3.8559 1.4132
H -3.1925 1.9281 -0.8969
H 1.3942 -4.1949 -0.6312
H -0.2334 -3.5202 -0.4900
H -2.1613 1.5607 1.2773
C 1.1929 0.8105 -0.2938
C 0.7758 -3.4907 -0.0738
H -1.5662 3.0369 2.1826
H -0.0090 -4.6069 1.6405
C 1.2978 -1.3642 -1.4720
H -2.2000 4.4547 0.2279
S -0.3546 1.5044 -0.9709
C -2.1842 3.3850 0.0734
C -0.7630 2.8101 0.1169
H 1.7129 -4.2182 1.7466
N 1.8483 -0.0171 -1.2712
H -0.5688 -1.2117 0.4142
S 0.3563 -2.3154 2.3328
C 0.9953 0.1039 1.0488
H 1.9209 0.4846 -2.1468
C 1.3076 -2.0705 -0.1320
O -1.4152 0.5246 -0.9250
H 1.7949 1.7114 -0.1506
C 0.4338 -1.2887 0.8343

### N[C@H]1C[C@]2(NO)CCNC[C@@H]2C[C@H]1C=O, C10H19N3O2

Rotational constants (GHz): 0.942, 0.495, 0.379

34
C10H19N3O2
C 0.6962 0.2479 0.6528
H -1.0171 -0.9302 1.2362
H 1.5231 -2.6798 -0.5218
O 2.7374 -0.8988 0.9909
C -1.2808 1.7887 0.2283
O -1.1419 -2.5505 -3.1910
H 1.5275 1.7205 1.9444
C -1.3410 -1.4010 -2.8749
H -0.5172 3.2440 1.4140
C -0.5370 1.5232 2.4885
H -1.6855 2.5104 -0.4835
H 0.7017 2.0221 -0.5227
H 2.0024 -0.4307 -0.7233
C -0.0530 -1.0911 0.7492
C -0.3116 -1.7766 -0.5926
H -0.3930 2.0549 3.4287
H -0.9769 -2.6289 -0.4154
C -0.2623 0.5085 -1.6954
H 3.5138 -0.4210 1.2867
N 0.9508 -2.2014 -1.2068
N 2.0754 0.0801 0.1540
H -0.8324 1.1889 -2.3344
C -1.0312 -0.8070 -1.5278
C 0.7837 0.9221 2.0234
H -1.7924 -0.6979 -3.6004
H -1.2710 0.7376 2.6832
H 0.6756 0.3036 -2.2133
N -1.1264 2.4407 1.5196
H 0.7541 -2.8498 -1.9575
H -2.0135 -0.5781 -1.0944
H 0.5178 -1.7574 1.3983
H -2.0394 1.0118 0.3528
C 0.0084 1.1922 -0.3512
H 1.1558 0.2029 2.7553

### N[C@H]1C[C@@]2(NO)CCNC[C@H]2C[C@H]1C=O, C10H19N3O2

Rotational constants (GHz): 0.939, 0.452, 0.352

34
C10H19N3O2
H 1.4955 -2.0466 -1.1436
H -0.4918 0.2838 1.7689
N -3.0981 0.3076 -1.4113
H 0.6976 1.6898 -0.6418
C 0.0197 1.6526 0.2152
C 2.7520 -0.9865 0.2607
H 3.6623 -1.1046 -0.3252
H -3.5254 -0.6053 -1.5000
H -0.8598 -3.6222 0.4178
H 3.6137 0.4738 1.3991
O -2.1102 3.5035 -1.6859
H -1.3295 -1.6503 -1.1711
H -2.0622 2.2275 0.4647
H 1.6287 -0.3413 2.5566
H 1.6466 -0.3126 -1.4169
C -1.5226 2.4568 -1.5528
C -1.4461 1.6890 -0.2574
H -0.5139 -0.2743 -1.8745
C 0.3000 0.3881 1.0206
H 0.5606 -2.0245 1.7038
H 1.6791 1.4032 2.3129
C 1.6199 0.4494 1.7875
H -2.3311 -0.0966 0.5397
H 0.2342 2.5386 0.8130
H -0.9590 2.0189 -2.3962
C 1.5403 -1.0780 -0.6467
C -2.0041 0.2646 -0.4415
H -3.8232 0.9447 -1.1034
O -0.0066 -3.2072 0.2790
N 2.7545 0.3293 0.8872
C -0.9145 -0.6680 -0.9390
H 2.7342 -1.7986 1.0060
C 0.2126 -0.8448 0.0899
N -0.1538 -1.9599 0.9849

### N[C@H]1C[C@H]2[C@H](CC[C@H]1/C=C\O)[C@H](NCc1ccoc1)[C@@H]2C(F)F, C17H24F2N2O2

Rotational constants (GHz): 0.385, 0.142, 0.125

47
C17H24F2N2O2
C -0.9902 1.6122 0.2346
H 0.5370 -0.3128 -3.3661
H -1.5482 -3.4277 -3.6183
O -0.2413 -4.8161 -0.9041
C 0.3065 -2.0460 -2.1287
C 1.9302 3.1596 1.9732
H -1.2311 0.8973 -1.8008
H -1.9701 -2.5279 -0.2398
F -1.1821 -0.2775 2.7237
H 0.5779 -2.6772 -2.9857
H 1.2568 1.3319 -1.7898
H 0.3655 3.8645 0.7111
H -1.4180 2.5625 -0.0871
C 0.6377 -3.9157 -0.4241
H 1.4258 0.1668 -0.4909
F -3.3072 -0.5424 2.3086
H -2.9947 0.7510 0.2134
H 1.6463 -2.1304 -0.3515
H -2.4737 1.2274 2.6944
O 3.8708 3.3819 3.0672
H 1.1721 -4.2909 0.4383
H 0.6900 3.4630 3.8296
H -0.4658 -0.9254 0.5093
C -2.2593 0.3164 2.1387
C 1.6565 3.4051 3.3619
H 1.4749 2.7320 -0.0500
C 2.8610 3.5304 3.9661
H 3.1613 3.7117 4.9811
C -1.2417 -0.5076 -0.1335
H 3.9470 3.0085 1.0320
N -0.0162 1.9123 1.2597
H -2.9700 -1.3581 -1.0945
C 3.2817 3.1522 1.8638
H -1.4897 -1.2052 -2.9153
H -2.7524 -3.3330 -2.5262
C 0.9582 -0.6840 -2.4274
N -1.7463 -3.2904 -2.6350
C -2.0267 0.5433 0.6726
H 0.4721 1.0815 1.5711
C 0.8273 0.4186 -1.3715
C -1.2383 -1.9817 -2.1835
C 0.9381 2.9487 0.8808
C 0.8935 -2.6874 -0.8939
C -0.6048 0.6441 -0.9386
C -1.9355 -1.6359 -0.8691
H 2.0204 -0.8571 -2.6131
H -0.8053 -4.3926 -1.5923

### N[C@H]1C[C@H]2[C@@H](CC[C@@H]1/C=C/O)[C@H](NCc1ccoc1)[C@@H]2C(F)F, C17H24F2N2O2

Rotational constants (GHz): 0.504, 0.104, 0.096

47
C17H24F2N2O2
C 2.1503 -0.8266 1.5858
C 1.4534 1.1292 -1.5870
H -0.3025 2.8031 -0.1438
H -2.6962 -4.2737 1.5220
C -0.3735 0.0664 -0.1179
H 2.5417 1.1966 -1.6639
H 1.2427 -3.6322 1.0029
H -2.4609 2.1062 -0.9098
H -0.0422 -4.0184 -0.1319
C -0.9591 4.1840 -1.5955
C -1.8899 -4.6972 2.0936
F 1.2443 -0.2946 2.4637
H -0.8450 -0.0951 -2.1897
H 0.1696 -1.8305 -1.0222
H 2.7004 3.4396 -1.8726
O -1.5350 6.4407 -0.9930
C -0.4861 2.8076 -1.2217
H 2.3729 -1.8368 1.9297
H -1.2180 4.3515 -2.6394
C -1.9936 -5.5381 3.1490
N -0.4094 -2.2653 0.8964
C -0.4848 -4.4691 1.9018
C 0.2042 -1.3580 -0.0372
C -1.2973 0.3294 -1.2916
H 1.4621 4.4441 -1.5186
H -2.8280 -5.9837 3.6577
H 1.1719 -5.3338 3.1211
O -0.7643 -5.8558 3.6368
N 1.8189 3.5074 -1.3817
C -1.0930 5.1801 -0.7211
H -0.3709 -1.8934 1.8374
C 1.6367 -0.7551 0.1796
C 0.8695 2.5185 -1.8944
F 3.2863 -0.0887 1.7109
H -2.2292 -0.2198 -1.1413
H 2.4169 -1.1489 -0.4736
C 0.1517 -3.6102 0.8636
H -0.8438 0.3443 0.8278
H 1.3058 1.4074 0.5279
C -1.6124 1.8091 -1.5296
C 0.1371 -5.1913 2.8665
C 1.0762 0.6354 -0.2047
H 0.7247 2.6001 -2.9823
H -1.7536 6.4962 -1.9265
H -1.9355 1.9425 -2.5660
H 1.1372 0.4091 -2.3437
H -0.8500 5.0679 0.3263